# Computed geometry (isolated molecules, Å, at the energy minimum)

24
C8H13NO2
H -2.9008 -1.8109 0.1045
C 1.5740 1.0071 -0.3099
H -0.6903 -2.9024 0.4013
O -1.7685 -1.6722 -1.6219
H -2.4495 -1.2583 -2.1556
C 2.6671 0.9364 0.7179
C -0.7879 -1.8232 0.5134
H -2.4111 0.4011 0.9395
N 0.3567 0.3033 -0.0265
H 1.3151 -1.4020 0.6456
H 1.8670 1.0175 -1.3532
H -2.8598 0.6015 -0.7440
H 3.6854 0.8728 0.3670
C -0.8174 0.9395 -0.3424
C 0.4721 -1.1547 0.0028
H 1.1809 2.4964 1.2507
C -1.9905 -1.3253 -0.2588
H 2.4556 0.3837 1.6212
H -0.9322 -1.6013 1.5719
H 0.6993 -1.5230 -1.0008
H 2.3891 3.0326 -0.0033
O -0.8528 2.0917 -0.7359
C -2.1037 0.1764 -0.0847
C 1.9023 2.2134 0.5012
SMILES: O=C1C[C@@H](O)CCN1C1CC1

21
C6H11NO3
H 1.4172 -1.8781 -0.5831
C -2.3561 -0.2306 0.3365
N -0.9082 -0.3214 0.3080
C 1.8519 0.1893 -0.2022
C -0.3879 -0.8134 -0.8514
H 2.9234 -0.0292 -0.1862
H 1.3622 -0.8814 -2.0263
C 1.3136 0.2591 1.2116
H -0.3236 1.6083 0.8736
H -2.6509 0.0803 1.3351
C -0.1685 0.5765 1.1938
H 1.8376 1.0324 1.7718
O -2.8648 0.7234 -0.5576
H 1.4901 -0.6987 1.7035
H -2.7041 0.3616 -1.4358
H 1.8759 1.4332 -1.7084
H -2.7561 -1.2194 0.1196
O 1.6247 1.4675 -0.7834
O -1.1119 -1.2263 -1.7494
C 1.1183 -0.8991 -0.9647
H -0.5830 0.4661 2.1952
SMILES: O=C1C[C@@H](O)CCN1CO

18
C5H9NO3
H -1.3151 -1.8182 0.7899
H 2.4668 0.0114 -0.0401
H 1.5160 0.5868 1.3321
O -1.3393 2.1663 -1.0107
H 1.2335 -1.8425 1.0400
O 0.6948 -1.6512 -0.9499
H 0.1825 -2.4619 -0.9671
H -2.2527 1.8230 -0.9484
C 0.7469 1.1463 -0.6003
C -1.4215 0.1898 0.1714
N -0.6553 1.2213 -0.2462
H 1.1638 2.1468 -0.5033
H 0.8366 0.8296 -1.6402
C 0.7091 -1.1469 0.3795
C 1.4542 0.1729 0.3252
O -2.6395 0.2226 0.0140
H -0.6767 -0.6737 1.9583
C -0.7041 -0.9224 0.8957
SMILES: O=C1C[C@@H](O)CCN1O

19
C5H8N2O4
H 0.9025 1.9212 -1.0005
H 1.6489 -1.5574 1.3714
O -2.7026 2.0608 -0.5241
N -0.7761 0.9530 -0.2645
C 0.9842 -1.1042 0.6317
C 0.5949 0.8994 -0.7996
C 1.5118 0.2548 0.2219
H 1.6001 0.8874 1.1055
C -0.4063 -0.9490 1.2247
O 0.9475 -1.8928 -0.5494
N -1.6627 1.7453 -1.0475
H -0.3431 -0.3929 2.1628
O -1.2618 2.0695 -2.1501
H 0.6097 0.3449 -1.7355
O -2.5037 -0.5207 0.1597
H -0.8663 -1.9127 1.4359
C -1.3580 -0.2003 0.3192
H 0.5810 -2.7540 -0.3391
H 2.4999 0.1479 -0.2226
SMILES: O=C1C[C@@H](O)CCN1[N+](=O)[O-]

17
C5H8BrNOS
H 0.0609 -1.8473 -1.7433
N -1.2091 -0.3396 -1.1166
H 1.9685 -1.1284 -0.2709
H 0.6463 -0.2220 -2.0984
Br -2.3257 -0.5105 -2.5864
S 1.9576 0.6813 2.0461
H 1.3224 -0.2417 2.7795
C 0.8871 0.5310 0.5898
H 1.3008 1.2656 -0.1062
O -2.5559 1.3206 -0.3307
H -0.6610 1.9222 1.2192
H -0.9168 0.2605 1.7238
H 0.5264 -1.5816 0.6374
C 0.1457 -0.8383 -1.3455
C -1.5304 0.6834 -0.2489
C -0.5577 0.8873 0.9035
C 0.9407 -0.8424 -0.0521
SMILES: O=C1C[C@@H](S)CCN1Br

18
C5H7BrN2O3
H -0.6115 1.3018 1.7872
Br 0.4405 -3.3660 0.6377
H 1.0862 0.9164 1.4882
O -1.7946 -0.0050 -1.3033
C -0.2523 -0.7541 1.2941
H 0.6388 0.4820 -2.2277
H -0.0235 -1.0875 2.3036
N -1.4832 1.0123 -0.7031
O -2.2503 1.8974 -0.3614
N 0.5691 -1.5360 0.3731
C -0.0429 1.1715 -0.2892
H 1.8876 0.6866 -1.0069
H -1.3125 -0.9467 1.1088
O 1.2104 -1.9267 -1.7792
C 0.8637 0.3465 -1.1733
H 0.1491 2.2361 -0.3870
C 0.8605 -1.1531 -0.9207
C 0.0647 0.7244 1.1591
SMILES: O=C1C[C@@H]([N+](=O)[O-])CCN1Br